**Calculated reaction thermochemistry (gas phase, 298.15 K, ±3 kJ/mol)**

reaction: type, reaction enthalpy (kJ/mol)
- CC(=O)OOCS(C)(=O)=O + [H][H] -> CC(=O)O + CS(=O)(=O)CO: reduction of the peroxide with hydrogen, -318.5
- CC(=O)OOCS(C)(=O)=O + ClCl -> CC(=O)OOCS(=O)(=O)CCl + Cl: chlorination of a saturated carbon, -96.4
- CC(=O)OOCS(C)(=O)=O + ClCl -> CC(=O)OOC(Cl)S(C)(=O)=O + Cl: chlorination of a saturated carbon, -102.3
- CC(=O)OOCS(C)(=O)=O + C -> CC + CS(=O)(=O)COOC=O: exchange of groups with methane, 48.2
- CCC(C)(C)CF + C -> CC + CCC(C)CF: exchange of groups with methane, 20.3
- CCC(C)(C)CF + C -> CC + CC(C)(C)CF: exchange of groups with methane, 6.0
- CCC(C)(C)CF + ClCl -> CC(Cl)C(C)(C)CF + Cl: chlorination of a saturated carbon, -128.3
- CCC(C)(C)CF + ClCl -> CCC(C)(CF)CCl + Cl: chlorination of a saturated carbon, -121.1
- CC(=O)C(C)N=[N+]=[N-] + [H][H] -> CC(=O)C(C)N + N#N: reduction of the azide with hydrogen, -325.7
- CC(=O)C(C)N=[N+]=[N-] + CN -> CN=C(C)C(C)N=[N+]=[N-] + O: imine formation with methylamine, -8.2
- CC(=O)C(C)N=[N+]=[N-] + C -> CC + CC(=O)CN=[N+]=[N-]: exchange of groups with methane, 23.0
- CC(=O)C(C)N=[N+]=[N-] + C#N -> CC(N=[N+]=[N-])C(C)(O)C#N: addition of hydrogen cyanide to the carbonyl group, -54.4
- C#CCN(C=O)CSC + C -> C#CC + CSCN(C)C=O: exchange of groups with methane, 2.6
- C#CCN(C=O)CSC + [H][H] -> C=CCN(C=O)CSC: hydrogenation of the C#C bond to C=C, -178.9
- C#CCN(C=O)CSC + C -> C#C + CCN(C=O)CSC: exchange of groups with methane, 17.6
- C#CCN(C=O)CSC + OO -> C#CCN(C=O)CS(C)=O + O: oxidation of the sulfur atom with hydrogen peroxide, -211.8
- COCC=CC(=O)CC#N + O -> COCC=CC(O)(O)CC#N: hydration of the carbonyl group, -22.8
- COCC=CC(=O)CC#N + Br -> COCC(Br)CC(=O)CC#N: addition of hydrogen bromide to the C=C bond, -69.0
- COCC=CC(=O)CC#N + C#N -> COCC=CC(O)(C#N)CC#N: addition of hydrogen cyanide to the carbonyl group, -33.5
- COCC=CC(=O)CC#N + NO -> COCC=CC(CC#N)=NO + O: oxime formation, -50.1
- CC(=O)Nc1cnccc1C1CC1 + ClCl -> CC(=O)Nc1cnccc1C1CC1Cl + Cl: chlorination of a saturated carbon, -120.0
- CC(=O)Nc1cnccc1C1CC1 + [H][H] -> CC(=O)Nc1cnccc1C(C)C: opening of the three-membered ring with hydrogen, -150.4
- CC(=O)Nc1cnccc1C1CC1 + O[N+](=O)[O-] -> CC(=O)Nc1cnc([N+](=O)[O-])cc1C1CC1 + O: nitration of the aromatic ring with nitric acid, -125.4
- CC(=O)Nc1cnccc1C1CC1 + ClCl -> CC(=O)Nc1cnccc1C1(Cl)CC1 + Cl: chlorination of a saturated carbon, -120.1
- COC(=O)CC(=O)C=CCCl + ClCl -> COC(=O)C(Cl)C(=O)C=CCCl + Cl: chlorination of a saturated carbon, -96.4
- COC(=O)CC(=O)C=CCCl + [H][H] -> COC(=O)CC(O)C=CCCl: hydrogenation of the C=O bond, -71.1
- COC(=O)CC(=O)C=CCCl + Br -> COC(=O)CC(=O)CC(Br)CCl: addition of hydrogen bromide to the C=C bond, -71.6
- COC(=O)CC(=O)C=CCCl + CO -> COC(=O)CC(O)(C=CCCl)OC: addition of methanol to the carbonyl group, -43.8